# Tautomeric equilibria, computed (gas phase, 298.15 K, ±0.016 to 0.04 eV)

tautomer A: tautomer B | ΔH (A to B) (eV) | ΔG (A to B) (eV)
C=C(O)NC(=N)C(O)NCN(C)C: CC(=O)NC(N)C(=O)NCN(C)C | -1.743 | -1.774
CC(O)=NC(N)=C(O)NCN(C)C: CC(=O)NC(N)C(=O)NCN(C)C | -1.520 | -1.542
CC(=O)NC(N)C(O)=NCN(C)C: CC(=O)NC(N)C(=O)NCN(C)C | -0.628 | -0.623
CC(O)=NC(N)C(O)=NCN(C)C: CC(=O)NC(N)C(=O)NCN(C)C | -1.008 | -1.051
COC(O)=CC(N)(O)c1ccc(C(F)(F)F)cc1: COC(=O)CC(N)(O)c1ccc(C(F)(F)F)cc1 | -1.163 | -1.166
CC(=O)C1CCCC(=C(O)O)O1: CC(=O)C1CCCC(C(=O)O)O1 | -0.974 | -1.003
C=C(O)C1CCCC(C(=O)O)O1: CC(=O)C1CCCC(C(=O)O)O1 | -0.478 | -0.496
C=C(O)C1CCCC(=C(O)O)O1: CC(=O)C1CCCC(C(=O)O)O1 | -1.453 | -1.441
CC(O)=C1CCCC(C(=O)O)O1: CC(=O)C1CCCC(C(=O)O)O1 | -0.341 | -0.362
CP(C)CC(O)=CC(O)Cc1ccccc1: CP(C)CC(=O)CC(O)Cc1ccccc1 | -0.505 | -0.515
CP(C)C=C(O)CC(O)Cc1ccccc1: CP(C)CC(=O)CC(O)Cc1ccccc1 | -0.449 | -0.462
COc1cnc(CN)c(CN=O)c1: COc1cnc(CN)c(C=NO)c1 | -0.748 | -0.751
COC(C=C(O)O)OC: COC(CC(=O)O)OC | -0.865 | -0.876
N=C(O)c1nn[nH]n1: NC(=O)c1nnn[nH]1 | -0.635 | -0.646
N=C(O)c1nnn[nH]1: NC(=O)c1nnn[nH]1 | -0.563 | -0.581
NC(=O)c1nn[nH]n1: NC(=O)c1nnn[nH]1 | -0.110 | -0.102
CCC(C)OC(O)=CC1CCC1: CCC(C)OC(=O)CC1CCC1 | -1.117 | -1.113
C=C(O)c1cnc(C(C)(C)C)cn1: CC(=O)c1cnc(C(C)(C)C)cn1 | -0.356 | -0.393
COCN(C)C(O)=Cc1ccc(OC)cc1: COCN(C)C(=O)Cc1ccc(OC)cc1 | -0.890 | -0.894
COC(=O)OC(C1=CC2=NCC2=NN1)c1ccccn1: COC(=O)OC(c1ccccn1)c1cc2c(nn1)CN2 | -0.227 | -0.229
CC(O)=C1CCCC(CN)C1: CC(=O)C1CCCC(CN)C1 | -0.466 | -0.476
C=C(O)C1CCCC(CN)C1: CC(=O)C1CCCC(CN)C1 | -0.510 | -0.547